**Molecules in contact (computed, gas phase, best geometry found, against the relaxed molecules far apart, ±0.4 kJ/mol)**

| pair | interaction energy (kJ/mol) | closest contact |
| --- | --- | --- |
| C=C([SiH3])/C=C/F with chloroform (ClC(Cl)Cl) | -16 | C···H 2.69 Å |
| C#CS(C)(=O)=O with hydrogen bromide (Br) | -22 | O···H 1.99 Å |
| N/C=C/C=C/[SiH3] with dimethylamine (CNC) | -29 | H···N 2.04 Å |
| hydronium ([OH3+]) with naphthalene (c1ccc2ccccc2c1) | -127 | H···C 2.00 Å |

18
C=C([SiH3])/C=C/F and ClC(Cl)Cl, interaction energy -16 kJ/mol
C 1.470 0.299 1.131
C 0.166 -0.017 1.017
Si -1.095 1.367 0.961
C -0.235 -1.421 0.981
C -1.501 -1.808 0.840
F -1.833 -3.104 0.806
H 2.233 -0.470 1.207
H 1.805 1.327 1.160
H -2.000 1.252 2.122
H -1.913 1.290 -0.265
H -0.371 2.649 1.012
H 0.529 -2.185 1.068
H -2.360 -1.159 0.736
Cl 2.243 0.096 -3.743
C 1.065 0.353 -2.464
Cl -0.431 -0.507 -2.803
Cl 0.759 2.072 -2.229
H 1.469 -0.034 -1.538

12
C#CS(C)(=O)=O and Br, interaction energy -22 kJ/mol
C 0.035 0.606 2.415
C 0.247 0.694 1.231
S 0.564 0.792 -0.453
C -0.964 0.261 -1.138
O 1.564 -0.190 -0.752
O 0.786 2.158 -0.788
H -0.145 0.530 3.460
H -0.825 0.284 -2.217
H -1.168 -0.751 -0.796
H -1.741 0.956 -0.835
Br 0.471 -3.261 0.127
H 1.177 -2.080 -0.254

25
N/C=C/C=C/[SiH3] and CNC, interaction energy -29 kJ/mol
N 1.003 -1.674 1.079
C -0.055 -0.952 1.568
C -0.700 0.044 0.924
C -1.767 0.786 1.548
C -2.477 1.780 0.973
Si -3.848 2.646 1.846
H 1.173 -2.565 1.506
H 1.180 -1.622 0.079
H -0.348 -1.198 2.582
H -0.425 0.297 -0.094
H -2.006 0.495 2.568
H -2.219 2.054 -0.047
H -3.621 4.105 1.930
H -3.953 2.100 3.216
H -5.146 2.456 1.161
C 2.368 -1.935 -2.670
N 1.660 -0.998 -1.808
C 2.499 0.136 -1.439
H 1.694 -2.729 -2.982
H 3.187 -2.385 -2.110
H 2.792 -1.461 -3.563
H 0.841 -0.659 -2.294
H 1.927 0.834 -0.831
H 2.907 0.669 -2.305
H 3.333 -0.223 -0.837